Computed bond dissociation enthalpies (isolated molecules, 298.15 K, ±0.6 kcal/mol):

**COC(=O)N1CCOC(S)C1**

bond  radicals formed                               bond dissociation enthalpy (kcal/mol)
C-S   COC(=O)N1C[CH]OCC1 + [SH] (sulfanyl radical)  73.3
C-O   [CH3] (methyl radical) + [O]C(=O)N1CCOC(S)C1  86.3
S-H   COC(=O)N1CCOC([S])C1 + [H] (hydrogen atom)    88.1
C-H   COC(=O)N1[CH]C(S)OCC1 + [H] (hydrogen atom)   93.0
C-H   COC(=O)N1CCO[C](S)C1 + [H] (hydrogen atom)    94.2
C-H   COC(=O)N1[CH]COC(S)C1 + [H] (hydrogen atom)   95.0
C-N   CO[C]=O + SC1C[N]CCO1                         96.9
C-H   COC(=O)N1C[CH]OC(S)C1 + [H] (hydrogen atom)   98.4
C-O   C[O] (methoxy radical) + O=[C]N1CCOC(S)C1     98.5
C-H   [CH2]OC(=O)N1CCOC(S)C1 + [H] (hydrogen atom)  99.5

**COC(=O)CC(C)COC(C)=O**

bond  radicals formed                                 bond dissociation enthalpy (kcal/mol)
C-C   [CH2]C(=O)OC + C[CH]COC(C)=O                    86.4
C-O   [CH3] (methyl radical) + CC(=O)OCC(C)CC([O])=O  87.4
C-C   C[CH]CC(=O)OC + [CH2]OC(C)=O                    89.6
C-O   [CH2]C(C)CC(=O)OC + CC([O])=O                   90.4
C-C   COC(=O)C[CH]COC(C)=O + [CH3] (methyl radical)   90.9
C-H   COC(=O)[CH]C(C)COC(C)=O + [H] (hydrogen atom)   94.5
C-C   COC(=O)CC(C)CO[C]=O + [CH3] (methyl radical)    94.7
C-C   CO[C]=O + [CH2]C(C)COC(C)=O                     95.1
C-H   COC(=O)C[C](C)COC(C)=O + [H] (hydrogen atom)    98.1
C-H   [CH2]C(=O)OCC(C)CC(=O)OC + [H] (hydrogen atom)  99.2
C-H   [CH2]OC(=O)CC(C)COC(C)=O + [H] (hydrogen atom)  99.4
C-H   COC(=O)CC(C)[CH]OC(C)=O + [H] (hydrogen atom)   99.5
C-O   COC(=O)CC(C)C[O] + C[C]=O (acetyl radical)      99.9
C-O   C[O] (methoxy radical) + CC(=O)OCC(C)C[C]=O     101.2
C-H   [CH2]C(COC(C)=O)CC(=O)OC + [H] (hydrogen atom)  102.0

**CC(=O)Nc1c[nH]c2cc(CN)ccc12**

bond  radicals formed                                         bond dissociation enthalpy (kcal/mol)
C-N   [CH2]c1ccc2c(NC(C)=O)c[nH]c2c1 + [NH2] (amino radical)  72.4
C-N   C[C]=O (acetyl radical) + [NH]c1c[nH]c2cc(CN)ccc12      78.9
C-H   CC(=O)Nc1c[nH]c2cc([CH]N)ccc12 + [H] (hydrogen atom)    80.9
N-H   CC(=O)NC1=C[N]c2cc(CN)ccc21 + [H] (hydrogen atom)       85.9
N-H   CC(=O)[N]c1c[nH]c2cc(CN)ccc12 + [H] (hydrogen atom)     88.8
C-C   [CH3] (methyl radical) + NCc1ccc2c(N[C]=O)c[nH]c2c1     89.0
C-C   CC(=O)Nc1c[nH]c2c[c]ccc12 + [CH2]N                      95.5
C-H   [CH2]C(=O)Nc1c[nH]c2cc(CN)ccc12 + [H] (hydrogen atom)   97.4
N-H   CC(=O)Nc1c[nH]c2cc(C[NH])ccc12 + [H] (hydrogen atom)    99.6
C-H   CC(=O)Nc1c[nH]c2cc(CN)c[c]c12 + [H] (hydrogen atom)     112.3
C-H   CC(=O)Nc1c[nH]c2cc(CN)[c]cc12 + [H] (hydrogen atom)     113.0
C-H   CC(=O)Nc1c[nH]c2[c]c(CN)ccc12 + [H] (hydrogen atom)     113.6
C-N   CC([NH])=O + NCc1ccc2[c]c[nH]c2c1                       116.1
C-H   CC(=O)Nc1[c][nH]c2cc(CN)ccc12 + [H] (hydrogen atom)     116.5

**O=C(OCCO)OCc1ccco1**

bond  radicals formed                                  bond dissociation enthalpy (kcal/mol)
C-O   [O]C(=O)OCCO + [CH2]c1ccco1                      73.0
C-H   O=C(O[CH]c1ccco1)OCCO + [H] (hydrogen atom)      86.2
C-C   [CH2]OC(=O)OCc1ccco1 + [CH2]O                    87.5
C-O   [O]C(=O)OCc1ccco1 + [CH2]CO                      90.8
C-H   O=C(OC[CH]O)OCc1ccco1 + [H] (hydrogen atom)      91.8
C-O   [CH2]COC(=O)OCc1ccco1 + [OH] (hydroxyl radical)  95.5
C-H   O=C(O[CH]CO)OCc1ccco1 + [H] (hydrogen atom)      99.0
C-O   O=[C]OCc1ccco1 + [O]CCO                          101.6
C-O   O=[C]OCCO + [O]Cc1ccco1                          103.0
O-H   [O]CCOC(=O)OCc1ccco1 + [H] (hydrogen atom)       106.5
C-C   [CH2]OC(=O)OCCO + [c]1ccco1                      110.9
C-H   O=C(OCCO)OCc1cc[c]o1 + [H] (hydrogen atom)       119.3
C-H   O=C(OCCO)OCc1c[c]co1 + [H] (hydrogen atom)       120.0
C-H   O=C(OCCO)OCc1[c]cco1 + [H] (hydrogen atom)       120.4